Reaction enthalpies from bond strengths (computed, gas phase, 298.15 K, bond dissociation enthalpies in kcal/mol, ±0.6 kcal/mol):

C#Cc1ccc2cccc([N+](=O)[O-])c2c1 + chloromethane (CCl) → methane (C) + C#Cc1ccc2cc(Cl)cc([N+](=O)[O-])c2c1: ΔH -3.8 kcal/mol
  broken: H-C in C#Cc1ccc2cccc([N+](=O)[O-])c2c1 113.8, C-Cl in chloromethane (CCl) 83.6
  formed: H-C in methane (C) 104.7, C-Cl in C#Cc1ccc2cc(Cl)cc([N+](=O)[O-])c2c1 96.5